Computed conformers of C[C@H](c1ccc(C(N)=O)cc1)[C@@]1(CN)CCCN1 (isolated molecules, atoms numbered as in the SMILES, hydrogens last, ±0.1 kcal/mol)

conformer: shape | relative energy (kcal/mol)
- 1: C1-C2-C3-C4 -40°; C5-C6-C7-N8 -165°; C6-C7-N8-H25 21°; C1-C2-C12-C13 -54°; C2-C12-C13-N14 -53° | 0.00
- 2: C1-C2-C3-C4 -50°; C5-C6-C7-N8 19°; C6-C7-N8-H25 22°; C1-C2-C12-C13 -179°; C2-C12-C13-N14 59° | 0.73
- 3: C1-C2-C3-C4 -32°; C5-C6-C7-N8 19°; C6-C7-N8-H25 23°; C1-C2-C12-C13 -62°; C2-C12-C13-N14 -173°; hydrogen bond N18-H···N14 2.23 Å | 1.32
- 4: C1-C2-C3-C4 142°; C5-C6-C7-N8 -18°; C6-C7-N8-H25 -22°; C1-C2-C12-C13 -62°; C2-C12-C13-N14 -62° | 1.33
- 5: C1-C2-C3-C4 -55°; C5-C6-C7-N8 -19°; C6-C7-N8-H25 -172°; C1-C2-C12-C13 -179°; C2-C12-C13-N14 -175° | 1.42